# Conformers of CC(=N)OC[S@](C)=O, calculated (isolated molecules, atoms numbered as in the SMILES, hydrogens last, from a machine-learned potential, ±0.1 kcal/mol)

conformer	shape	energy above the lowest (kcal/mol)
1	C1-C2-O4-C5 -178°; C2-O4-C5-S6 81°; O4-C5-S6-C7 -164°	0.00
2	C1-C2-O4-C5 180°; C2-O4-C5-S6 -86°; O4-C5-S6-C7 -66°	0.25
3	C1-C2-O4-C5 179°; C2-O4-C5-S6 -175°; O4-C5-S6-C7 -66°	0.72
4	C1-C2-O4-C5 177°; C2-O4-C5-S6 -174°; O4-C5-S6-C7 -175°	1.12
5	C1-C2-O4-C5 -177°; C2-O4-C5-S6 172°; O4-C5-S6-C7 53°	1.13

17
CC(=N)OC[S@](C)=O conformer 1, 0.00 kcal/mol
C -2.44 -0.69 1.55
C -1.46 -0.08 0.61
N -1.32 1.13 0.27
O -0.64 -1.03 0.10
C 0.37 -0.57 -0.77
S 1.78 0.08 0.17
C 2.48 0.96 -1.24
O 2.67 -1.07 0.45
H -3.12 0.06 1.93
H -3.00 -1.47 1.04
H -1.91 -1.16 2.38
H -2.01 1.71 0.73
H 0.75 -1.44 -1.30
H -0.02 0.20 -1.44
H 2.59 0.27 -2.07
H 3.45 1.32 -0.92
H 1.83 1.79 -1.50

17
CC(=N)OC[S@](C)=O conformer 2, 0.25 kcal/mol
C 1.97 -0.02 1.76
C 0.54 0.23 1.41
N -0.50 0.11 2.12
O 0.45 0.63 0.11
C -0.85 0.90 -0.37
S -1.66 -0.61 -0.99
C -0.53 -0.85 -2.36
O -2.94 -0.14 -1.57
H 2.06 -0.32 2.80
H 2.38 -0.80 1.13
H 2.56 0.88 1.59
H -0.25 -0.19 3.06
H -1.50 1.29 0.40
H -0.76 1.59 -1.21
H -0.61 0.01 -3.03
H -0.84 -1.76 -2.88
H 0.48 -0.96 -1.98

17
CC(=N)OC[S@](C)=O conformer 3, 0.72 kcal/mol
C 0.61 -2.51 -0.67
C 1.03 -1.08 -0.57
N 2.02 -0.49 -1.11
O 0.18 -0.39 0.23
C 0.51 0.98 0.42
S -0.67 1.65 1.63
C -2.12 1.48 0.59
O -0.34 3.09 1.69
H -0.40 -2.57 -1.07
H 1.29 -3.07 -1.30
H 0.60 -2.96 0.33
H 2.55 -1.14 -1.67
H 1.50 1.10 0.83
H 0.42 1.55 -0.51
H -1.96 2.07 -0.31
H -2.96 1.86 1.15
H -2.27 0.43 0.35

17
CC(=N)OC[S@](C)=O conformer 4, 1.12 kcal/mol
C 2.68 -1.36 0.40
C 1.74 -0.29 -0.05
N 1.99 0.85 -0.53
O 0.46 -0.69 0.14
C -0.52 0.27 -0.19
S -2.10 -0.46 0.31
C -3.07 0.89 -0.38
O -2.18 -0.34 1.78
H 3.71 -1.04 0.27
H 2.51 -2.27 -0.18
H 2.51 -1.60 1.44
H 2.99 0.99 -0.60
H -0.38 1.19 0.36
H -0.53 0.47 -1.27
H -2.98 0.89 -1.46
H -2.73 1.83 0.05
H -4.10 0.70 -0.09